Bond strengths of NC(=O)C1CC(N)CO1 (calculated, isolated molecules, 298.15 K, ±0.02 eV)

bond: radicals formed | bond dissociation enthalpy (eV)
- C-C: N[C]=O + NC1C[CH]OC1 | 3.674
- C-N: NC(=O)C1C[CH]CO1 + [NH2] (amino radical) | 3.726
- C-H: NC(=O)[C]1CC(N)CO1 + [H] (hydrogen atom) | 3.744
- C-H: N[C]1COC(C(N)=O)C1 + [H] (hydrogen atom) | 4.041
- C-H: NC(=O)C1CC(N)[CH]O1 + [H] (hydrogen atom) | 4.143
- C-H: NC(=O)C1[CH]C(N)CO1 + [H] (hydrogen atom) | 4.319
- N-H: [NH]C1COC(C(N)=O)C1 + [H] (hydrogen atom) | 4.388
- C-N: [NH2] (amino radical) + NC1COC([C]=O)C1 | 4.440
- N-H: [NH]C(=O)C1CC(N)CO1 + [H] (hydrogen atom) | 4.968